Computed binding of pairs of molecules (gas phase, best geometry found, against the relaxed molecules far apart, from a machine-learned potential, ±0.1 kcal/mol)

pair: interaction energy (kcal/mol); closest contact
CCCC#CF with CC: -1.8; H···H 2.63 Å
CP(C)C1C=C1 with c1ccsc1: -4.4; H···C 2.92 Å
C=C[SiH2]CCF with CO: -4.4; F···H 1.99 Å
CSCO with C#N: -5.5; O···H 2.02 Å
Br with C=CC=O: -5.9; H···O 1.85 Å
N=CC(=O)O with C1CCOC1: -9.0; H···O 1.65 Å
c1ccncc1 with OO: -9.5; N···H 1.84 Å
CCS(N)(=O)=O with Oc1ccccc1: -10.6; O···H 1.92 Å